Distorted molecules: computed positions (Å) and forces (eV/Å, ±0.009); atoms in the order of the SMILES, hydrogens last

# CC(=O)N[C@H]1N[C@@H]1CCO

Energy above the relaxed shape: 4.090 eV

atom x y z Fx Fy Fz
C1 3.349 0.572 0.706 0.222 4.001 3.134
C2 2.000 0.157 0.371 -0.489 4.279 -12.991
O3 1.529 0.502 -1.011 2.393 -1.167 6.095
N4 1.217 -0.594 0.957 -1.081 -1.844 4.026
C5 -0.083 -0.970 0.662 -2.228 2.656 2.062
N6 -1.090 -0.846 1.783 -0.018 -1.494 0.564
C7 -1.198 -0.021 0.657 -0.912 4.521 -2.301
C8 -2.309 -0.046 -0.427 0.179 -3.514 -0.173
C9 -1.886 0.427 -1.807 -0.657 5.766 1.952
O10 -0.788 -0.105 -2.373 2.207 -0.904 0.770
H11 4.088 0.280 0.004 0.477 -1.111 -0.341
H12 3.446 1.822 0.489 -0.667 -3.378 1.052
H13 3.555 0.331 1.858 0.124 0.579 -2.599
H14 1.473 -0.580 1.889 0.007 -1.104 2.798
H15 -0.169 -1.726 0.035 -0.306 -3.408 -2.671
H16 -1.846 -1.556 1.751 1.092 0.136 -0.027
H17 -1.009 1.100 0.844 0.311 -1.759 -0.048
H18 -3.234 0.415 -0.082 0.213 0.286 -0.024
H19 -2.575 -1.116 -0.676 0.080 0.430 0.917
H20 -2.758 0.562 -2.463 0.359 -0.926 -0.083
H21 -1.693 1.596 -1.553 -0.077 -1.727 -0.758
H22 0.020 0.088 -1.749 -1.228 -0.319 -1.353

# O=C(CO[N+](=O)[O-])C[N+](=O)[O-]

Energy above the relaxed shape: 0.914 eV

atom x y z Fx Fy Fz
O1 -0.113 -2.157 -1.048 0.577 -0.746 -0.389
C2 0.071 -1.155 -0.420 -2.013 0.083 -0.395
C3 -0.965 -0.859 0.684 5.342 1.956 1.131
O4 -0.977 0.557 1.007 -0.198 -0.180 1.027
N5 -1.648 1.370 0.082 -0.121 -2.416 -1.583
O6 -1.830 2.485 0.422 -0.019 0.399 0.073
O7 -1.923 0.764 -0.962 -0.085 1.342 0.755
C8 1.082 -0.137 -0.861 0.438 0.921 0.087
N9 1.828 0.374 0.272 2.176 1.396 5.802
O10 1.957 -0.406 1.346 -0.619 2.111 -4.118
O11 2.282 1.565 0.296 -1.347 -3.273 -0.836
H12 -0.487 -1.313 1.576 -0.643 0.436 -0.190
H13 -1.843 -1.289 0.464 -3.238 -1.109 -0.868
H14 1.838 -0.537 -1.516 -0.088 -0.463 -0.401
H15 0.646 0.761 -1.312 -0.162 -0.458 -0.094

# O=C(O)[C@H]1CC[C@H](CCl)C1=O

Energy above the relaxed shape: 0.981 eV

atom x y z Fx Fy Fz
O1 0.744 3.279 1.098 1.783 -3.748 -2.340
C2 1.234 2.216 0.595 -1.817 3.281 3.488
O3 2.476 2.104 0.175 0.076 1.033 -0.167
C4 0.540 0.881 0.733 -1.064 -1.005 0.457
C5 -1.037 0.839 0.811 1.055 4.563 0.958
C6 -1.477 -0.489 0.379 -0.407 0.358 -2.074
C7 -0.502 -0.775 -0.820 -1.408 2.139 1.898
C8 -0.335 -2.168 -1.141 0.327 -2.117 -0.019
Cl9 0.303 -3.042 0.285 0.243 -0.260 0.192
C10 0.788 -0.019 -0.433 1.103 -2.232 -2.264
O11 1.815 -0.207 -1.118 -1.517 1.070 1.857
H12 2.558 1.244 -0.249 0.405 -0.608 -0.480
H13 0.930 0.338 1.638 0.043 0.582 -0.725
H14 -1.376 1.193 1.829 0.308 -0.570 -1.089
H15 -1.291 1.717 0.113 -0.299 -1.442 0.764
H16 -1.316 -1.181 1.147 0.238 -1.161 1.028
H17 -2.555 -0.481 0.137 0.612 -0.205 -0.188
H18 -0.849 -0.195 -1.668 -0.268 -0.029 -0.445
H19 -1.195 -2.758 -1.437 -0.402 0.540 0.039
H20 0.389 -2.292 -1.895 0.989 -0.187 -0.892

# C=C[SiH2]OC[SiH3]

Energy above the relaxed shape: 0.120 eV

atom x y z Fx Fy Fz
C1 1.404 2.348 -1.213 -0.036 0.034 -0.355
C2 1.704 1.287 -0.447 -0.339 0.239 -0.275
Si3 1.224 -0.425 -0.949 -0.009 -0.362 0.109
O4 0.172 -1.108 0.126 1.293 -0.441 -0.402
C5 -1.092 -0.568 0.348 -0.844 1.762 0.609
Si6 -1.937 -1.577 1.725 0.331 0.499 -0.308
H7 0.870 2.250 -2.171 0.309 -0.002 0.522
H8 1.710 3.354 -0.930 -0.150 -0.138 -0.061
H9 2.199 1.490 0.491 0.186 -0.081 0.129
H10 2.401 -1.335 -0.992 -0.272 0.170 0.030
H11 0.571 -0.330 -2.280 0.075 0.034 0.075
H12 -1.702 -0.600 -0.566 0.043 0.035 0.076
H13 -0.991 0.556 0.624 -0.379 -1.621 -0.257
H14 -2.057 -2.981 1.300 0.104 -0.047 0.061
H15 -3.283 -1.034 1.920 -0.233 0.078 0.105
H16 -1.145 -1.418 2.965 -0.080 -0.159 -0.058

# C=CCC[C@H](N=O)[C@H]1CO1

Energy above the relaxed shape: 1.311 eV

atom x y z Fx Fy Fz
C1 3.328 -0.685 1.736 -1.803 -0.622 0.180
C2 2.234 -1.173 1.051 3.450 2.472 -0.057
C3 1.605 -0.277 0.011 -4.349 -5.350 2.126
C4 0.022 -0.334 0.446 0.570 2.703 -2.361
C5 -0.864 0.503 -0.633 4.774 -0.681 0.392
N6 -0.403 1.948 -0.470 0.204 -0.493 -2.090
O7 0.059 2.382 -1.528 -0.492 -0.329 1.570
C8 -2.219 0.396 -0.314 -2.916 0.957 0.996
C9 -3.257 0.442 -1.323 -0.015 0.708 -2.168
O10 -2.911 -0.754 -0.739 0.408 -2.011 0.927
H11 3.765 -1.354 2.477 0.304 0.393 -0.191
H12 3.616 0.392 1.731 -0.227 -1.115 -0.149
H13 2.047 -2.231 1.074 -0.474 -0.135 0.065
H14 1.974 0.646 -0.058 1.435 3.622 0.116
H15 1.692 -0.786 -0.923 -0.077 -0.165 -0.935
H16 -0.131 0.246 1.383 0.173 -1.069 -0.239
H17 -0.392 -1.342 0.373 0.309 0.107 0.616
H18 -0.628 0.104 -1.621 -0.007 0.433 -0.123
H19 -2.428 0.771 0.676 -0.537 -0.154 0.287
H20 -3.011 0.504 -2.388 0.365 0.149 0.289
H21 -4.246 0.761 -1.171 -1.098 0.577 0.746

# C#CCC(C)=C=O

Energy above the relaxed shape: 3.990 eV

atom x y z Fx Fy Fz
C1 2.645 0.331 -0.372 1.087 0.632 -1.062
C2 1.771 0.003 0.305 -6.291 -1.381 4.998
C3 0.488 -0.190 1.144 -0.658 20.607 -15.255
C4 -0.620 -0.337 0.131 -2.613 -1.527 -0.339
C5 -1.145 0.687 -0.925 -1.838 1.958 5.263
C6 -1.358 -1.442 0.270 -1.173 -3.850 -0.902
O7 -1.898 -2.548 0.231 1.871 4.464 0.446
H8 3.467 0.435 -0.876 3.902 0.764 -2.602
H9 0.563 -0.816 1.648 1.837 -17.581 14.173
H10 0.307 0.828 1.723 0.526 -2.055 -0.901
H11 -2.040 0.466 -1.519 0.422 -0.400 0.563
H12 -0.353 0.933 -1.493 2.583 0.908 -2.322
H13 -1.372 1.718 -0.233 0.345 -2.539 -2.059